Isomers (calculated, isolated molecules, 298.15 K, ±0.009 eV)

C6H10O4

| isomer | enthalpy above the lowest of these (eV) |
| --- | --- |
| O=C1OC[C@H](O)[C@H]1CCO | 0.000 |
| O=C1OC[C@H](O)[C@@H]1CCO | 0.014 |

C15H18O3

| isomer | enthalpy above the lowest of these (eV) |
| --- | --- |
| CC(=O)O[C@H]1CCC(=O)[C@@H](Cc2ccccc2)C1 | 0.000 |
| CC(=O)O[C@H]1CCC(=O)[C@H](Cc2ccccc2)C1 | 0.010 |

C3H5FN2O

| isomer | enthalpy above the lowest of these (eV) |
| --- | --- |
| NC(=O)[C@H]1C[N@]1F | 0.000 |
| NC(=O)[C@H]1C[N@@]1F | 0.149 |